# Reaction enthalpies from bond strengths (computed, gas phase, 298.15 K, bond dissociation enthalpies in kJ/mol, ±2 kJ/mol)

CC(CCCO)OC(=O)CCl + OO → CC(O)OC(=O)CCl + OCCCO: ΔH -240 kJ/mol
  broken: C-C in CC(CCCO)OC(=O)CCl 380, O-O in OO 210
  formed: C-O in CC(O)OC(=O)CCl 429, C-O in OCCCO 401